# Computed reaction thermochemistry (gas phase, 298.15 K, ±1 kcal/mol)

| reaction | reaction enthalpy (kcal/mol) | ΔG (kcal/mol) |
| --- | --- | --- |
| CCc1c(OC)c[nH]c1[Si](C)(C)CCOC(N)=O + C → CCc1c(OC)c[nH]c1[Si](C)(C)CC + COC(N)=O | 10.7 | 7.0 |
| CCc1c(S)cnnc1N(O)CNc1nc2c(o1)CCC2 + O[N+](=O)[O-] → CCc1c(N(O)CNc2nc3c(o2)CCC3)nnc([N+](=O)[O-])c1S + O | -27.6 | -25.3 |
| CCc1c(S)nc(F)c(C)c1NC(C)=O + ClCl → CC(=O)Nc1c(C)c(F)nc(S)c1CCCl + Cl | -30.8 | -29.7 |